## Electron affinities of radicals (computed, isolated molecules, 298.15 K, from a machine-learned potential, ±0.6 kcal/mol)

| radical | anion | electron affinity (kcal/mol) |
| --- | --- | --- |
| C=Cc1cccc(C(=O)N[CH]C(=O)OC)c1 | C=Cc1cccc(C(=O)N[CH-]C(=O)OC)c1 | 42.0 |
| C=Cc1cccc(C(=O)[N]CC(=O)OC)c1 | C=Cc1cccc(C(=O)[N-]CC(=O)OC)c1 | 74.6 |